Reaction enthalpies from bond strengths (calculated, isolated molecules, 298.15 K, bond dissociation enthalpies in kJ/mol, ±2 kJ/mol):

CC(=O)Nc1coc(S(=O)(=O)COC(F)(F)F)n1 + OO → O=S(=O)(O)COC(F)(F)F + CC(=O)Nc1coc(O)n1: ΔH -342.5 kJ/mol
  broken: S-C in CC(=O)Nc1coc(S(=O)(=O)COC(F)(F)F)n1 334.3, O-O in OO 209.5
  formed: S-O in O=S(=O)(O)COC(F)(F)F 376.1, C-O in CC(=O)Nc1coc(O)n1 510.2

CC(=O)Nc1conn1 + F → CF + O=CNc1conn1: ΔH 87.0 kJ/mol
  broken: C-C in CC(=O)Nc1conn1 381.5, F-H in F 570.3
  formed: C-F in CF 461.5, C-H in O=CNc1conn1 403.3

CC(=O)Nc1nc(C(=O)O)cnc1B(O)O + Cl → O=C(O)Cl + CC(=O)Nc1nccnc1B(O)O: ΔH 61.1 kJ/mol
  broken: C-C in CC(=O)Nc1nc(C(=O)O)cnc1B(O)O 427.2, Cl-H in Cl 431.1
  formed: C-Cl in O=C(O)Cl 352.0, C-H in CC(=O)Nc1nccnc1B(O)O 445.2

CC(=O)Nc1ncon1 + OO → ONc1ncon1 + CC(=O)O: ΔH -106.7 kJ/mol
  broken: N-C in CC(=O)Nc1ncon1 367.7, O-O in OO 209.5
  formed: N-O in ONc1ncon1 226.4, C-O in CC(=O)O 457.5